## Dissociation curves (calculated, isolated molecules, molecules kept rigid in the shapes that they have in contact, zero with the same shapes far apart, machine-learned potential, ±0.1 kcal/mol)

### CS/C=N/O and CCO (ethanol), H···O

{"distance_angstrom": 1.55, "interaction_energy_kcal_per_mol": -2.6}
{"distance_angstrom": 1.75, "interaction_energy_kcal_per_mol": -7.8}
{"distance_angstrom": 1.95, "interaction_energy_kcal_per_mol": -8.9}
{"distance_angstrom": 2.15, "interaction_energy_kcal_per_mol": -8.3}
{"distance_angstrom": 2.35, "interaction_energy_kcal_per_mol": -7.1}
{"distance_angstrom": 2.65, "interaction_energy_kcal_per_mol": -5.2}
{"distance_angstrom": 2.95, "interaction_energy_kcal_per_mol": -3.6}
{"distance_angstrom": 3.45, "interaction_energy_kcal_per_mol": -2.0}
{"distance_angstrom": 3.95, "interaction_energy_kcal_per_mol": -1.1}
{"distance_angstrom": 4.95, "interaction_energy_kcal_per_mol": -0.3}
{"distance_angstrom": 5.95, "interaction_energy_kcal_per_mol": -0.1}
{"distance_angstrom": 7.95, "interaction_energy_kcal_per_mol": 0.0}

### NCC1C=C1 and c1ccccc1 (benzene), C···C

{"distance_angstrom": 3.32, "interaction_energy_kcal_per_mol": -1.9}
{"distance_angstrom": 3.52, "interaction_energy_kcal_per_mol": -3.3}
{"distance_angstrom": 3.72, "interaction_energy_kcal_per_mol": -3.6}
{"distance_angstrom": 3.92, "interaction_energy_kcal_per_mol": -3.4}
{"distance_angstrom": 4.12, "interaction_energy_kcal_per_mol": -3.0}
{"distance_angstrom": 4.42, "interaction_energy_kcal_per_mol": -2.4}
{"distance_angstrom": 4.72, "interaction_energy_kcal_per_mol": -1.8}
{"distance_angstrom": 5.22, "interaction_energy_kcal_per_mol": -1.1}
{"distance_angstrom": 5.72, "interaction_energy_kcal_per_mol": -0.7}
{"distance_angstrom": 6.72, "interaction_energy_kcal_per_mol": -0.3}
{"distance_angstrom": 7.72, "interaction_energy_kcal_per_mol": -0.1}
{"distance_angstrom": 9.72, "interaction_energy_kcal_per_mol": 0.0}

### [OH-] (hydroxide) and [H][H] (hydrogen), O···H

{"distance_angstrom": 1.51, "interaction_energy_kcal_per_mol": -2.5}
{"distance_angstrom": 1.71, "interaction_energy_kcal_per_mol": -5.1}
{"distance_angstrom": 1.91, "interaction_energy_kcal_per_mol": -5.7}
{"distance_angstrom": 2.11, "interaction_energy_kcal_per_mol": -5.4}
{"distance_angstrom": 2.31, "interaction_energy_kcal_per_mol": -4.8}
{"distance_angstrom": 2.61, "interaction_energy_kcal_per_mol": -3.7}
{"distance_angstrom": 2.91, "interaction_energy_kcal_per_mol": -2.8}
{"distance_angstrom": 3.41, "interaction_energy_kcal_per_mol": -1.7}
{"distance_angstrom": 3.91, "interaction_energy_kcal_per_mol": -1.1}
{"distance_angstrom": 4.91, "interaction_energy_kcal_per_mol": -0.4}
{"distance_angstrom": 5.91, "interaction_energy_kcal_per_mol": -0.2}
{"distance_angstrom": 7.91, "interaction_energy_kcal_per_mol": 0.0}

### OC(O)CCl and NC=O (formamide), H···O

{"distance_angstrom": 1.42, "interaction_energy_kcal_per_mol": -3.5}
{"distance_angstrom": 1.62, "interaction_energy_kcal_per_mol": -10.8}
{"distance_angstrom": 1.82, "interaction_energy_kcal_per_mol": -12.3}
{"distance_angstrom": 2.02, "interaction_energy_kcal_per_mol": -11.5}
{"distance_angstrom": 2.22, "interaction_energy_kcal_per_mol": -10.0}
{"distance_angstrom": 2.52, "interaction_energy_kcal_per_mol": -7.5}
{"distance_angstrom": 2.82, "interaction_energy_kcal_per_mol": -5.5}
{"distance_angstrom": 3.32, "interaction_energy_kcal_per_mol": -3.2}
{"distance_angstrom": 3.82, "interaction_energy_kcal_per_mol": -1.9}
{"distance_angstrom": 4.82, "interaction_energy_kcal_per_mol": -0.8}
{"distance_angstrom": 5.82, "interaction_energy_kcal_per_mol": -0.3}
{"distance_angstrom": 7.82, "interaction_energy_kcal_per_mol": -0.1}

### CSSC[SiH3] and S (hydrogen sulfide), Si···S

{"distance_angstrom": 3.61, "interaction_energy_kcal_per_mol": -2.4}
{"distance_angstrom": 3.81, "interaction_energy_kcal_per_mol": -3.4}
{"distance_angstrom": 4.01, "interaction_energy_kcal_per_mol": -3.7}
{"distance_angstrom": 4.21, "interaction_energy_kcal_per_mol": -3.5}
{"distance_angstrom": 4.41, "interaction_energy_kcal_per_mol": -3.2}
{"distance_angstrom": 4.71, "interaction_energy_kcal_per_mol": -2.6}
{"distance_angstrom": 5.01, "interaction_energy_kcal_per_mol": -2.0}
{"distance_angstrom": 5.51, "interaction_energy_kcal_per_mol": -1.3}
{"distance_angstrom": 6.01, "interaction_energy_kcal_per_mol": -0.9}
{"distance_angstrom": 7.01, "interaction_energy_kcal_per_mol": -0.4}
{"distance_angstrom": 8.01, "interaction_energy_kcal_per_mol": -0.1}
{"distance_angstrom": 10.01, "interaction_energy_kcal_per_mol": 0.0}

### CC#C[P@@H]C and COC=O (methyl formate), P···C

{"distance_angstrom": 3.94, "interaction_energy_kcal_per_mol": -1.8}
{"distance_angstrom": 4.14, "interaction_energy_kcal_per_mol": -3.3}
{"distance_angstrom": 4.34, "interaction_energy_kcal_per_mol": -3.6}
{"distance_angstrom": 4.54, "interaction_energy_kcal_per_mol": -3.4}
{"distance_angstrom": 4.74, "interaction_energy_kcal_per_mol": -3.0}
{"distance_angstrom": 5.04, "interaction_energy_kcal_per_mol": -2.3}
{"distance_angstrom": 5.34, "interaction_energy_kcal_per_mol": -1.6}
{"distance_angstrom": 5.84, "interaction_energy_kcal_per_mol": -0.9}
{"distance_angstrom": 6.34, "interaction_energy_kcal_per_mol": -0.5}
{"distance_angstrom": 7.34, "interaction_energy_kcal_per_mol": -0.2}
{"distance_angstrom": 8.34, "interaction_energy_kcal_per_mol": -0.1}
{"distance_angstrom": 10.34, "interaction_energy_kcal_per_mol": 0.0}